**Calculated conformers (isolated molecules, atoms numbered as in the SMILES, hydrogens last, from a machine-learned potential, ±0.4 kJ/mol)**

C#Cc1ccc2ccc(C=O)nc2c1

conformer: shape | energy above the lowest (kJ/mol)
1: C8-C9-C10-O11 0° | 0.00
2: C8-C9-C10-O11 180° | 21.25

CC(=O)/C(=C/c1ccccc1Cl)c1cnccn1

1: C1-C2-C4-C5 163°; C4-C5-C6-C7 -45°; C2-C4-C13-C14 123° | 0.00
2: C1-C2-C4-C5 -161°; C4-C5-C6-C7 -126°; C2-C4-C13-C14 -131° | 6.37
3: C1-C2-C4-C5 -4°; C4-C5-C6-C7 124°; C2-C4-C13-C14 -47° | 8.54